**Bond strengths, calculated (gas phase, 298.15 K, machine-learned potential, ±2 kJ/mol)**

**O=C(O)C1CCN(F)CC1**

bond,radicals formed,bond dissociation enthalpy (kJ/mol)
O-H,[O]C(=O)C1CCN(F)CC1 + [H],458.3
C-O,O=[C]C1CCN(F)CC1 + [OH],458.1
C-H,O=C(O)C1[CH]CN(F)CC1 + [H],422.7
C-H,O=C(O)C1C[CH]N(F)CC1 + [H],402.9
C-C,O=[C]O + FN1CC[CH]CC1,382.7
C-H,O=C(O)[C]1CCN(F)CC1 + [H],381.8
F-N,O=C(O)C1CC[N]CC1 + [F],302.7

**O=C(O)C1CCN(O)CC1**

bond,radicals formed,bond dissociation enthalpy (kJ/mol)
O-H,[O]C(=O)C1CCN(O)CC1 + [H],458.3
C-O,O=[C]C1CCN(O)CC1 + [OH],457.4
C-H,O=C(O)C1[CH]CN(O)CC1 + [H],422.2
C-H,O=C(O)C1C[CH]N(O)CC1 + [H],398.2
C-C,O=[C]O + ON1CC[CH]CC1,384.5
C-H,O=C(O)[C]1CCN(O)CC1 + [H],381.3
O-H,[O]N1CCC(C(=O)O)CC1 + [H],315.1
N-O,O=C(O)C1CC[N]CC1 + [OH],267.2

**O=C(O)C1CCN(S)CC1**

bond,radicals formed,bond dissociation enthalpy (kJ/mol)
C-O,O=[C]C1CCN(S)CC1 + [OH],457.5
O-H,[O]C(=O)C1CCN(S)CC1 + [H],457.5
C-H,O=C(O)C1[CH]CN(S)CC1 + [H],422.9
C-H,O=C(O)C1C[CH]N(S)CC1 + [H],391.9
C-C,O=[C]O + SN1CC[CH]CC1,384.2
C-H,O=C(O)[C]1CCN(S)CC1 + [H],381.0
S-H,O=C(O)C1CCN([S])CC1 + [H],296.6
N-S,O=C(O)C1CC[N]CC1 + [SH],265.7

**O=C(O)C1CCN([N+](=O)[O-])CC1**

bond,radicals formed,bond dissociation enthalpy (kJ/mol)
O-H,[O]C(=O)C1CCN([N+](=O)[O-])CC1 + [H],458.1
C-O,O=[C]C1CCN([N+](=O)[O-])CC1 + [OH],457.7
C-H,O=C(O)C1[CH]CN([N+](=O)[O-])CC1 + [H],421.3
C-H,O=C(O)C1C[CH]N([N+](=O)[O-])CC1 + [H],391.0
C-C,O=[C]O + O=[N+]([O-])N1CC[CH]CC1,381.0
C-H,O=C(O)[C]1CCN([N+](=O)[O-])CC1 + [H],379.9
N-N,O=C(O)C1CC[N]CC1 + O=[N+][O-],203.5

**O=C(O)N1CCC(C(F)(F)F)CC1**

bond,radicals formed,bond dissociation enthalpy (kJ/mol)
C-F,O=C(O)N1CCC([C](F)F)CC1 + [F],534.2
O-H,[O]C(=O)N1CCC(C(F)(F)F)CC1 + [H],453.3
C-O,O=[C]N1CCC(C(F)(F)F)CC1 + [OH],451.7
C-H,O=C(O)N1C[CH]C(C(F)(F)F)CC1 + [H],425.0
C-C,O=C(O)N1CC[CH]CC1 + F[C](F)F,419.2
C-H,O=C(O)N1CC[C](C(F)(F)F)CC1 + [H],417.1
C-N,O=[C]O + FC(F)(F)C1CC[N]CC1,408.2
C-H,O=C(O)N1[CH]CC(C(F)(F)F)CC1 + [H],392.7

**O=C(O)N1CCC(C2CC2)CC1**

bond,radicals formed,bond dissociation enthalpy (kJ/mol)
C-H,O=C(O)N1CCC(C2[CH]C2)CC1 + [H],455.6
O-H,[O]C(=O)N1CCC(C2CC2)CC1 + [H],450.1
C-O,O=[C]N1CCC(C2CC2)CC1 + [OH],449.8
C-H,O=C(O)N1CCC([C]2CC2)CC1 + [H],446.4
C-H,O=C(O)N1C[CH]C(C2CC2)CC1 + [H],421.6
C-C,O=C(O)N1CC[CH]CC1 + [CH]1CC1,412.2
C-N,O=[C]O + C1CC(C2CC2)CC[N]1,409.0
C-H,O=C(O)N1CC[C](C2CC2)CC1 + [H],403.3
C-H,O=C(O)N1[CH]CC(C2CC2)CC1 + [H],391.8